Proton affinities, calculated (gas phase, 298.15 K, ±1.9 kJ/mol)

OCc1c[nH]cn1

ion formed        atom  proton affinity (kJ/mol)
OCc1c[nH]c[nH+]1  N     959.2

C=CCC(C)P(C)(C)=O

ion formed             atom  proton affinity (kJ/mol)
C=CCC(C)P(C)(C)=[OH+]  O     949.1

COc1nc(N)c[nH]1

ion formed            atom  proton affinity (kJ/mol)
COc1[nH]cc(N)[nH+]1   N     954.1
COc1nc([NH3+])c[nH]1  N     904.7
C[OH+]c1nc(N)c[nH]1   O     749.9

OCCC1C=CCC1

ion formed        atom  proton affinity (kJ/mol)
[OH2+]CCC1C=CCC1  O     833.8

C=CC(CN)N=C=O

ion formed          atom  proton affinity (kJ/mol)
C=CC(C[NH3+])N=C=O  N     916.6

C=Cc1ccc(S)cc1

ion formed           atom  proton affinity (kJ/mol)
C=Cc1ccc([SH2+])cc1  S     797.1

CP(C)CC(=O)S

ion formed        atom  proton affinity (kJ/mol)
C[PH+](C)CC(=O)S  P     939.8
CP(C)CC(=[OH+])S  O     839.0

O=C(O)CC1=NCCO1

ion formed           atom  proton affinity (kJ/mol)
O=C(O)CC1=[NH+]CCO1  N     945.2

COCCNC(=O)CN

ion formed         atom  proton affinity (kJ/mol)
COCCNC(=[OH+])CN   O     958.3
COCCNC(=O)C[NH3+]  N     940.8

C#CC(O)CC(=O)O

ion formed          atom  proton affinity (kJ/mol)
C#CC(O)CC(O)=[OH+]  O     842.3

FCc1csnn1

ion formed     atom  proton affinity (kJ/mol)
FCc1csn[nH+]1  N     860.1
FCc1cs[nH+]n1  N     834.9